# Computed bonds broken and formed (gas phase, 298.15 K, bond dissociation enthalpies in kJ/mol, machine-learned potential, ±2 kJ/mol)

CCc1cccc(S)c1 + CCl → CCc1cccc(SC)c1 + Cl: ΔH -26.3 kJ/mol
  broken: S-H in CCc1cccc(S)c1 335.8, C-Cl in CCl 349.7
  formed: S-C in CCc1cccc(SC)c1 280.7, H-Cl in Cl 431.1